## Enthalpies of homolysis (computed, isolated molecules, 298.15 K, ±1.9 kJ/mol)

### C=CC1COC1=O

bond  radicals formed       enthalpy of homolysis (kJ/mol)
C-C   [CH]=C + O=C1[CH]CO1  418.6
C-H   [CH]=CC1COC1=O + [H]  470.0
C-H   C=[C]C1COC1=O + [H]   451.8
C-H   C=C[C]1COC1=O + [H]   352.4
C-H   C=CC1[CH]OC1=O + [H]  424.9

### C=CCC1COC1=O

bond  radicals formed         enthalpy of homolysis (kJ/mol)
C-C   [CH]=C + [CH2]C1COC1=O  420.7
C-C   [CH2]C=C + O=C1[CH]CO1  315.9
C-H   [CH]=CCC1COC1=O + [H]   463.3
C-H   C=[C]CC1COC1=O + [H]    453.4
C-H   C=C[CH]C1COC1=O + [H]   360.4
C-H   C=CC[C]1COC1=O + [H]    405.5
C-H   C=CCC1[CH]OC1=O + [H]   426.3

### CC(=O)OC1COC1=O

bond  radicals formed            enthalpy of homolysis (kJ/mol)
C-C   [CH3] + O=[C]OC1COC1=O     405.8
C-O   C[C]=O + [O]C1COC1=O       406.0
C-O   CC([O])=O + O=C1[CH]CO1    356.0
C-H   [CH2]C(=O)OC1COC1=O + [H]  412.4
C-H   CC(=O)O[C]1COC1=O + [H]    400.2
C-H   CC(=O)OC1[CH]OC1=O + [H]   428.4

### CC1COC1=O

bond  radicals formed      enthalpy of homolysis (kJ/mol)
C-C   [CH3] + O=C1[CH]CO1  377.6
C-H   [CH2]C1COC1=O + [H]  424.9
C-H   C[C]1COC1=O + [H]    400.5
C-H   CC1[CH]OC1=O + [H]   424.3

### CCC1COC1=O

bond  radicals formed        enthalpy of homolysis (kJ/mol)
C-C   [CH3] + [CH2]C1COC1=O  375.5
C-C   [CH2]C + O=C1[CH]CO1   374.4
C-H   [CH2]CC1COC1=O + [H]   425.3
C-H   C[CH]C1COC1=O + [H]    411.0
C-H   CC[C]1COC1=O + [H]     403.8
C-H   CCC1[CH]OC1=O + [H]    423.9

### COC(=O)C1COC1=O

bond  radicals formed            enthalpy of homolysis (kJ/mol)
C-O   [CH3] + [O]C(=O)C1COC1=O   378.8
C-O   C[O] + O=[C]C1COC1=O       427.2
C-C   CO[C]=O + O=C1[CH]CO1      381.0
C-H   [CH2]OC(=O)C1COC1=O + [H]  419.1
C-H   COC(=O)[C]1COC1=O + [H]    406.7
C-H   COC(=O)C1[CH]OC1=O + [H]   430.1

### CS(=O)C1COC1=O

bond  radicals formed           enthalpy of homolysis (kJ/mol)
C-S   [CH3] + O=[S]C1COC1=O     233.3
C-S   C[S]=O + O=C1[CH]CO1      217.2
C-H   [CH2]S(=O)C1COC1=O + [H]  429.3
C-H   CS(=O)[C]1COC1=O + [H]    412.4
C-H   CS(=O)C1[CH]OC1=O + [H]   425.9

### CSC1COC1=O

bond  radicals formed       enthalpy of homolysis (kJ/mol)
C-S   [CH3] + O=C1OCC1[S]   315.5
C-S   C[S] + O=C1[CH]CO1    302.3
C-H   [CH2]SC1COC1=O + [H]  397.4
C-H   CS[C]1COC1=O + [H]    368.7
C-H   CSC1[CH]OC1=O + [H]   423.1